**Computed reaction energies (isolated molecules, 298.15 K, ±0.03 eV)**

reaction	type	reaction enthalpy (eV)	Gibbs energy of reaction (eV)
C#Cc1cc(S)cc(N(C)C)c1 + chlorine, ClCl -> C#Cc1cc(N(C)C)cc(S)c1Cl + hydrogen chloride, Cl	chlorination of the aromatic ring	-1.216	-1.178
C#Cc1cc(S)cc(N(C)C)c1 + methane, C -> acetylene, C#C + Cc1cc(S)cc(N(C)C)c1	exchange of groups with methane	0.348	0.318
C#Cc1cc(S)cc(N(C)C)c1 + chlorine, ClCl -> C#Cc1cc(S)cc(N(C)CCl)c1 + hydrogen chloride, Cl	chlorination of a saturated carbon	-1.417	-1.375
C#Cc1cc(S)cc(N(C)C)c1 + chlorine, ClCl -> C#Cc1cc(S)cc(N(C)C)c1Cl + hydrogen chloride, Cl	chlorination of the aromatic ring	-1.104	-1.048